# Computed conformers (gas phase, atoms numbered as in the SMILES, hydrogens last, from a machine-learned potential, ±0.4 kJ/mol)

## O/N=C(\Cc1ccc(Cl)cc1)c1ccc(Cl)cc1

| conformer | shape | ΔE (kJ/mol) |
| --- | --- | --- |
| 1 | H19-O1-N2-C3 -178°; N2-C3-C4-C5 -96°; C3-C4-C5-C6 40°; N2-C3-C12-C13 -18° | 0.00 |
| 2 | H19-O1-N2-C3 178°; N2-C3-C4-C5 97°; C3-C4-C5-C6 -40°; N2-C3-C12-C13 -164° | 0.04 |

## O/N=C(/Cc1ccc(Cl)cc1)c1ccco1

| conformer | shape | ΔE (kJ/mol) |
| --- | --- | --- |
| 1 | H17-O1-N2-C3 179°; N2-C3-C4-C5 -106°; C3-C4-C5-C6 -121°; N2-C3-C12-C13 6° | 0.00 |
| 2 | H17-O1-N2-C3 179°; N2-C3-C4-C5 -110°; C3-C4-C5-C6 -136°; N2-C3-C12-C13 6° | 0.59 |

## O/N=C(\Cc1ccc(Cl)cc1)c1ccco1

| conformer | shape | ΔE (kJ/mol) |
| --- | --- | --- |
| 1 | H17-O1-N2-C3 -177°; N2-C3-C4-C5 -99°; C3-C4-C5-C6 73°; N2-C3-C12-C13 10° | 0.00 |
| 2 | H17-O1-N2-C3 178°; N2-C3-C4-C5 95°; C3-C4-C5-C6 -87°; N2-C3-C12-C13 -17° | 0.12 |
| 3 | H17-O1-N2-C3 -178°; N2-C3-C4-C5 -88°; C3-C4-C5-C6 97°; N2-C3-C12-C13 7° | 0.59 |
| 4 | H17-O1-N2-C3 177°; N2-C3-C4-C5 100°; C3-C4-C5-C6 133°; N2-C3-C12-C13 -174° | 2.66 |

## O/N=C(/Cc1ccc(Cl)cc1)c1cccs1

| conformer | shape | ΔE (kJ/mol) |
| --- | --- | --- |
| 1 | H17-O1-N2-C3 -179°; N2-C3-C4-C5 109°; C3-C4-C5-C6 -42°; N2-C3-C12-C13 -179° | 0.00 |
| 2 | H17-O1-N2-C3 178°; N2-C3-C4-C5 -107°; C3-C4-C5-C6 50°; N2-C3-C12-C13 6° | 4.99 |
| 3 | H17-O1-N2-C3 -177°; N2-C3-C4-C5 107°; C3-C4-C5-C6 130°; N2-C3-C12-C13 -11° | 5.02 |
| 4 | H17-O1-N2-C3 -178°; N2-C3-C4-C5 110°; C3-C4-C5-C6 138°; N2-C3-C12-C13 -4° | 5.08 |

## O/N=C(\Cc1ccc(Cl)cc1)c1cccs1

| conformer | shape | ΔE (kJ/mol) |
| --- | --- | --- |
| 1 | H17-O1-N2-C3 178°; N2-C3-C4-C5 100°; C3-C4-C5-C6 135°; N2-C3-C12-C13 -175° | 0.00 |
| 2 | H17-O1-N2-C3 -177°; N2-C3-C4-C5 -99°; C3-C4-C5-C6 -130°; N2-C3-C12-C13 177° | 0.00 |
| 3 | H17-O1-N2-C3 178°; N2-C3-C4-C5 103°; C3-C4-C5-C6 140°; N2-C3-C12-C13 -177° | 0.20 |
| 4 | H17-O1-N2-C3 -178°; N2-C3-C4-C5 -87°; C3-C4-C5-C6 97°; N2-C3-C12-C13 -169° | 2.43 |
| 5 | H17-O1-N2-C3 180°; N2-C3-C4-C5 81°; C3-C4-C5-C6 -109°; N2-C3-C12-C13 177° | 2.51 |

## O/N=C(/Cc1ccc(F)cc1)C(F)(F)F

| conformer | shape | ΔE (kJ/mol) |
| --- | --- | --- |
| 1 | H16-O1-N2-C3 180°; N2-C3-C4-C5 -107°; C3-C4-C5-C6 62°; N2-C3-C12-F13 64° | 0.00 |
| 2 | H16-O1-N2-C3 -179°; N2-C3-C4-C5 107°; C3-C4-C5-C6 -59°; N2-C3-C12-F13 60° | 0.01 |
| 3 | H16-O1-N2-C3 -180°; N2-C3-C4-C5 0°; C3-C4-C5-C6 90°; N2-C3-C12-F13 61° | 5.42 |